Computed isomers of C5H7N3O (isolated molecules, 298.15 K, ±1.7 kJ/mol)

isomer: enthalpy above the lowest of these (kJ/mol)
N#CC[C@@](N)(C#N)CO: 0.0
N#CC(N)(C#N)CCO: 34.5
COCC(N)(C#N)C#N: 81.3